**Geometry (calculated, gas phase, Å, at the energy minimum)**

CN[C@]1(/C=N/O)Oc2[nH]nnc2[C@@H]1P(C)C, C8H14N5O2P

30
C8H14N5O2P
H 3.102 0.061 2.690
P 1.550 -0.617 0.961
H -0.114 -2.259 1.607
C -0.872 -0.148 -0.551
C 2.329 0.575 2.119
H 0.228 -0.708 -3.063
O -1.209 0.907 -1.639
H -0.023 -0.964 2.825
H 1.233 -2.213 2.749
H 0.842 -2.268 -2.478
H -4.276 -2.265 0.866
C -0.206 1.778 -1.536
H -1.243 -1.899 -1.432
N 1.345 3.346 -1.653
O -3.952 -1.363 0.905
H -2.598 0.570 0.654
H 2.796 1.377 1.549
H -0.126 3.234 -3.099
H 1.462 -0.777 -1.788
C 0.571 -1.258 -2.184
N -0.449 -1.345 -1.145
C -2.174 -0.306 0.172
H -0.298 0.914 1.267
C 0.558 -1.599 2.153
C 0.211 0.534 0.374
N 0.225 2.818 -2.256
H 1.605 1.006 2.813
N 1.591 2.636 -0.584
N -2.757 -1.434 0.195
C 0.651 1.665 -0.492

Rotational constants (GHz): 0.605, 0.425, 0.313

C[C@](CN)([C@H]1OCC[C@H]1B(O)O)S(=O)(=O)c1cccs1, C11H18BNO5S2

38
C11H18BNO5S2
H 0.185 -1.623 2.712
C 2.373 2.105 -3.300
N 0.595 -0.775 3.077
H 0.294 -0.663 4.035
S 0.402 1.956 0.173
H 2.688 0.745 1.405
C 0.652 0.285 0.841
H 0.446 -0.719 -1.023
O 0.144 -2.026 0.537
H -1.784 0.051 -1.097
H -1.376 -2.115 -1.974
H 2.534 -0.002 -0.201
H -2.732 -2.501 -0.907
C 0.141 0.370 2.296
H -1.301 -3.462 0.731
H -0.205 -3.679 -0.653
C -1.715 -2.118 -0.937
C -0.770 -2.952 -0.071
H -3.632 -1.336 2.249
B -2.577 -0.487 0.875
O -1.012 2.235 0.113
C -0.066 -0.746 -0.049
S -0.094 1.630 -2.794
C 0.966 1.925 -1.479
C 2.153 0.001 0.820
C 2.249 2.174 -1.891
C 1.182 1.813 -3.911
H 3.046 2.411 -1.203
H 2.320 -0.976 1.262
C -1.577 -0.705 -0.340
H 0.573 1.268 2.741
H 0.988 1.714 -4.965
H -0.941 0.506 2.295
O 1.265 2.842 0.893
O -3.083 0.723 1.229
H 3.293 2.274 -3.837
O -3.012 -1.587 1.560
H -2.615 1.447 0.793

Rotational constants (GHz): 0.459, 0.245, 0.223

C[C@](CN)([C@H]1OCC[C@@H]1B(O)O)S(=O)(=O)c1cccs1, C11H18BNO5S2

38
C11H18BNO5S2
H -1.826 -1.223 -5.458
C -0.778 -0.783 -3.563
O 1.191 -1.891 -0.567
H -2.502 -0.306 -0.740
C -0.640 -1.403 -2.346
C -0.831 -1.124 1.294
H -0.289 0.150 -3.792
H 4.227 2.912 1.331
H -1.368 -3.097 1.230
O 3.550 2.404 1.783
C 1.631 0.771 1.437
C 0.256 1.120 0.802
C -1.587 -1.530 -4.452
C 1.368 0.933 2.941
H 0.123 -1.507 1.650
C -2.027 -2.695 -3.884
H -2.589 -2.094 0.847
S 0.431 -0.801 -1.102
H -1.664 1.190 -1.166
O 1.131 0.291 -1.744
O -0.537 1.701 1.839
H 2.261 1.220 3.488
C 0.311 2.018 2.942
H -0.312 2.043 3.832
S -1.489 -2.891 -2.276
C -0.571 -0.059 0.230
H -2.393 1.026 0.435
N -1.595 -2.242 0.743
C -1.868 0.490 -0.355
B 2.794 1.701 0.887
H 1.905 -0.259 1.196
H -2.659 -3.447 -4.328
H 0.768 3.001 2.795
H 0.368 1.853 -0.001
O 3.076 1.832 -0.433
H 2.500 1.300 -1.000
H 0.961 0.020 3.376
H -1.326 -0.624 2.129

Rotational constants (GHz): 0.609, 0.198, 0.174

O=C[C@]12CCC[C@H](S)[C@H]1CCC2, C10H16OS

28
C10H16OS
C 0.122 1.486 1.800
C -0.622 0.136 1.690
C 1.308 -1.421 1.351
H -1.643 0.282 1.340
H -1.187 -2.368 0.636
H -0.940 1.500 -0.766
C -0.862 -0.212 -2.051
C -0.176 0.908 -1.281
H -2.097 -1.938 -1.659
S 0.593 2.116 -2.403
C -0.646 -1.750 -0.084
H -0.669 -0.386 2.643
H 1.667 -0.057 -0.795
H -2.392 -0.583 -0.589
H 0.044 -2.414 -0.615
H 1.403 1.241 -3.012
H -0.554 2.314 1.591
H -1.540 0.215 -2.789
O 1.520 -1.451 2.537
C 0.166 -0.692 0.671
C 1.259 1.433 0.760
H 1.978 -1.960 0.649
H 2.186 1.115 1.239
C 0.819 0.371 -0.249
H 0.518 1.642 2.801
C -1.604 -1.142 -1.100
H 1.451 2.393 0.284
H -0.102 -0.777 -2.601

Rotational constants (GHz): 1.244, 0.666, 0.533

O=C[C@]12CCC[C@H](S)[C@@H]1CCC2, C10H16OS

28
C10H16OS
H -2.071 1.756 -0.051
H 0.127 1.365 2.149
H -2.202 0.110 -1.768
H -1.536 -0.525 0.467
C -0.716 0.203 0.533
C -1.124 1.336 -0.399
C -0.128 -0.055 -2.301
C 0.278 -0.795 2.500
H -0.071 -2.394 1.051
C 1.801 0.224 0.103
H 1.170 -0.519 3.061
H -0.338 -1.399 3.163
H -0.531 -1.896 -1.246
C -0.478 0.468 2.015
H 0.731 0.595 -2.473
O 2.620 0.244 -0.789
H 1.637 -2.049 1.284
H -0.377 -0.494 -3.268
H -1.549 1.568 -2.505
H 0.897 2.335 -1.232
H 1.164 -1.675 -1.686
C 0.275 -1.160 -1.321
C 0.649 -1.592 1.226
C -1.323 0.762 -1.807
C 0.520 -0.584 0.064
S -0.019 2.788 -0.370
H 2.007 0.756 1.047
H -1.412 0.625 2.552

Rotational constants (GHz): 1.052, 0.802, 0.699

O=C[C@]12CCC[C@@H](S)[C@H]1CCC2, C10H16OS

28
C10H16OS
C 0.561 -1.416 0.940
H 1.350 1.625 -2.306
C 0.463 -0.325 -2.070
H 1.904 -0.192 2.144
H -2.591 0.982 0.938
H 0.359 1.617 2.404
C -0.600 -0.732 0.199
H 0.294 -2.431 1.226
H 0.325 -0.501 -3.137
H 1.635 1.040 0.064
C 0.518 1.169 -1.768
S -0.873 -2.746 -1.707
H -1.536 -1.079 0.649
C -0.435 0.765 0.548
H 0.661 2.498 -0.069
C -1.756 1.475 0.399
H 0.336 -3.131 -1.282
C -0.680 -0.981 -1.306
H 0.715 -1.047 3.100
H -0.394 1.649 -2.126
C -0.080 0.687 2.041
H 1.409 -0.798 -1.793
H 1.437 -1.486 0.294
H -0.992 0.507 2.618
C 0.669 1.426 -0.272
H -1.619 -0.552 -1.670
C 0.866 -0.520 2.160
O -1.946 2.494 -0.219

Rotational constants (GHz): 1.097, 0.698, 0.569